## Acidities (computed, isolated molecules, 298.15 K, ±0.5 kcal/mol)

### Cc1sncc1CNN

ion formed: atom; deprotonation enthalpy (kcal/mol)
Cc1sncc1C[N-]N: N; 381.7
Cc1sncc1CN[NH-]: N; 383.9

### CC(=O)CC=NOC(=O)CCl

[CH2-]C(=O)CC=NOC(=O)CCl: C; 351.0
CC(=O)CC=NOC(=O)[CH-]Cl: C; 354.6

### CC(=O)NC(C(C)=O)c1ccccc1

CC(=O)N[C-](C(C)=O)c1ccccc1: C; 342.8
CC(=O)[N-]C(C(C)=O)c1ccccc1: N; 348.4
[CH2-]C(=O)C(NC(C)=O)c1ccccc1: C; 352.5
[CH2-]C(=O)NC(C(C)=O)c1ccccc1: C; 368.2

### Cc1cccc(C(=O)OO)c1

Cc1cccc(C(=O)O[O-])c1: O; 356.7

### NCc1ccc2c(Cc3ccccc3)c[nH]c2c1

NCc1ccc2c(Cc3ccccc3)c[n-]c2c1: N; 344.8
[NH-]Cc1ccc2c(Cc3ccccc3)c[nH]c2c1: N; 389.2